Calculated reaction energies (gas phase, 298.15 K, machine-learned potential, ±3 kJ/mol)

reaction: type; heat of reaction (kJ/mol); ΔG (kJ/mol)
CC(C)n1ccnn1 + O[N+](=O)[O-] ⇌ CC(C)n1cc([N+](=O)[O-])nn1 + O: nitration of the aromatic ring with nitric acid; -105; -100
CC(C)n1ccnn1 + ClCl ⇌ CC(CCl)n1ccnn1 + Cl: chlorination of a saturated carbon; -115; -113
CC(C)n1cncn1 + O[N+](=O)[O-] ⇌ CC(C)n1ncnc1[N+](=O)[O-] + O: nitration of the aromatic ring with nitric acid; -87; -80
CC(C)n1cncn1 + O[N+](=O)[O-] ⇌ CC(C)n1cnc([N+](=O)[O-])n1 + O: nitration of the aromatic ring with nitric acid; -96; -91
CC(C)n1ncnn1 + O[N+](=O)[O-] ⇌ CC(C)n1nnc([N+](=O)[O-])n1 + O: nitration of the aromatic ring with nitric acid; -81; -76
CC(C)n1ncnn1 + ClCl ⇌ CC(C)n1nnc(Cl)n1 + Cl: chlorination of the aromatic ring; -106; -104
CC(C)n1nnnc1S + ClCl ⇌ CC(CCl)n1nnnc1S + Cl: chlorination of a saturated carbon; -113; -110
CC(C)n1nnnc1S + C ⇌ CC + CCn1nnnc1S: exchange of groups with methane; 23; 18
CC(C=NO)OC1CC1 + ClCl ⇌ CC(Cl)(C=NO)OC1CC1 + Cl: chlorination of a saturated carbon; -131; -127
CC(C=NO)OC1CC1 + [H][H] ⇌ CC(C)OC(C)C=NO: opening of the three-membered ring with hydrogen; -169; -136
CC(CF)c1nnns1 + C ⇌ CCF + CCc1nnns1: exchange of groups with methane; 14; 3
CC(CF)c1nnns1 + C ⇌ CC + FCCc1nnns1: exchange of groups with methane; 18; 13